Computed bonds broken and formed (isolated molecules, 298.15 K, bond dissociation enthalpies in kcal/mol, machine-learned potential, ±0.6 kcal/mol):

CN(Cc1ccccc1)C(=O)CCN + hydrogen chloride (Cl) -> CN(Cc1ccccc1Cl)C(=O)CCN + hydrogen ([H][H])
Broken: C-H in CN(Cc1ccccc1)C(=O)CCN 113.2, Cl-H in hydrogen chloride (Cl) 103.0
Formed: C-Cl in CN(Cc1ccccc1Cl)C(=O)CCN 97.5, H-H in hydrogen ([H][H]) 104.1
ΔH = 216.2 - 201.6 = 14.6 kcal/mol

CN(Cc1ccccc1)C(=O)CCO + hydrogen peroxide (OO) -> OCO + CN(Cc1ccccc1)C(=O)CO
Broken: C-C in CN(Cc1ccccc1)C(=O)CCO 87.1, O-O in hydrogen peroxide (OO) 50.1
Formed: C-O in OCO 98.7, C-O in CN(Cc1ccccc1)C(=O)CO 93.6
ΔH = 137.2 - 192.3 = -55.1 kcal/mol

CN(Cc1ccccc1)C(=O)CF + hydrogen fluoride (F) -> fluoromethylbenzene (FCc1ccccc1) + CNC(=O)CF
Broken: C-N in CN(Cc1ccccc1)C(=O)CF 78.8, F-H in hydrogen fluoride (F) 136.3
Formed: C-F in fluoromethylbenzene (FCc1ccccc1) 98.9, N-H in CNC(=O)CF 111.2
ΔH = 215.1 - 210.1 = 5.0 kcal/mol